**Calculated enthalpies of isomers (gas phase, 298.15 K)**

C12H19N3O (±1.1 kJ/mol)

isomer: enthalpy above the lowest of these (kJ/mol)
- NC(=O)[C@H]1CCC[C@H](NCc2cc[nH]c2)C1: 0.0
- NC(=O)[C@H]1CCC[C@@H](NCc2cc[nH]c2)C1: 3.9

C8H10N4O (±1 kJ/mol)

- c1nnc2c(n1)OC[C@H]1NCC[C@@H]21: 0.0
- c1nnc2c(n1)OC[C@H]1NCC[C@H]21: 19.0

C16H32BrPSi (±1.2 kJ/mol)

- CP(C)[C@]1(Br)CCCC[C@H]2CCC[C@@H]([Si](C)(C)C)[C@@H]21: 0.0
- CP(C)[C@]1(Br)CCCC[C@H]2CCC[C@H]([Si](C)(C)C)[C@@H]21: 5.5
- CP(C)[C@]1(Br)CCCC[C@H]2CCC[C@H]([Si](C)(C)C)[C@H]21: 9.6
- CP(C)[C@]1(Br)CCCC[C@H]2CCC[C@@H]([Si](C)(C)C)[C@H]21: 26.8

C12H12F3NO3S (±4 kJ/mol)

- C[C@H](Oc1cc(C(N)=O)cc2c1CCS2)OC(F)(F)F: 0.0
- C[C@H]1CCO[C@H](OC(=O)c2ccnc(C(F)(F)F)c2)S1: 84.2

C15H18N6O2 (±4 kJ/mol)

- CN[C@H](c1nnncc1C(N)=O)[C@@H](Cc1ccccc1)C(N)=O: 0.0
- C[C@H](C/C=N\O)c1ccc(/C=C/n2ncnc2C(N)=O)cc1N: 49.1
- Cc1cc(O[C@H]2CCCCN2)cc(C#N)c1N(C)c1nnno1: 172.1
- CCC(=O)n1cc([C@H](C)Cc2noc3nnncc23)nc1CC: 178.6
- CNc1nc(C(=O)Nc2conc2C#CC2CCCCC2)n[nH]1: 185.3
- CO/C=C(/Cc1ccnc(C#CN(C)C)n1)c1nn[nH]c1CO: 322.4
- CC[C@]1([N+](=O)[O-])Cc2ncc(N(C)[C@H]3CCc4n[nH]nc43)cc21: 410.8

C15H30N3OPS (±1.3 kJ/mol)

- CN(C)[C@H]1CC[C@@H]2N[C@H]3CCCO[C@H]3[C@]2(S)N(P(C)C)C1: 0.0
- CN(C)[C@H]1CC[C@H]2N[C@@H]3CCCO[C@@H]3[C@]2(S)N(P(C)C)C1: 6.4
- CN(C)[C@H]1CC[C@@H]2N[C@H]3CCCO[C@@H]3[C@]2(S)N(P(C)C)C1: 29.1
- CN(C)[C@H]1CC[C@H]2N[C@H]3CCCO[C@@H]3[C@]2(S)N(P(C)C)C1: 49.1

C6H11FOS (±0.8 kJ/mol)

- C[S@](=O)[C@H](F)CC1CC1: 0.0
- C[S@](=O)[C@@H](F)CC1CC1: 2.2

C12H19ClN4O4S (±1.3 kJ/mol)

- CO[C@H]1C[C@](Cl)(/C=N/O)[C@H]([C@H](O)SCNO)Cc2[nH]cnc21: 0.0
- CO[C@H]1C[C@@](Cl)(/C=N/O)[C@H]([C@H](O)SCNO)Cc2[nH]cnc21: 7.8
- CO[C@H]1C[C@](Cl)(/C=N/O)[C@H]([C@@H](O)SCNO)Cc2[nH]cnc21: 18.5
- CO[C@H]1C[C@](Cl)(/C=N\O)[C@H]([C@@H](O)SCNO)Cc2[nH]cnc21: 24.4